Conformers (computed, isolated molecules, atoms numbered as in the SMILES, hydrogens last, machine-learned potential, ±0.004 eV)

O=CC(=O)C(=O)Oc1ccccc1

conformer,shape,relative energy (eV)
1,O1-C2-C3-O4 174°; C2-C3-C5-O6 -84°; C3-C5-O7-C8 -178°; C5-O7-C8-C9 72°,0.000
2,O1-C2-C3-O4 -176°; C2-C3-C5-O6 90°; C3-C5-O7-C8 -180°; C5-O7-C8-C9 -106°,0.006
3,O1-C2-C3-O4 -163°; C2-C3-C5-O6 67°; C3-C5-O7-C8 18°; C5-O7-C8-C9 -118°,0.082
4,O1-C2-C3-O4 10°; C2-C3-C5-O6 15°; C3-C5-O7-C8 -179°; C5-O7-C8-C9 -119°,0.087

O=CC(=O)C(=O)c1ccccc1

conformer,shape,relative energy (eV)
1,O1-C2-C3-O4 -156°; C2-C3-C5-O6 57°; C3-C5-C7-C8 3°,0.000
2,O1-C2-C3-O4 -2°; C2-C3-C5-O6 -37°; C3-C5-C7-C8 -6°,0.074

O=CC(=O)C(=O)c1ccco1

conformer,shape,relative energy (eV)
1,O1-C2-C3-O4 -147°; C2-C3-C5-O6 45°; C3-C5-C7-C8 2°,0.000
2,O1-C2-C3-O4 164°; C2-C3-C5-O6 -67°; C3-C5-C7-C8 176°,0.010
3,O1-C2-C3-O4 173°; C2-C3-C5-O6 -88°; C3-C5-C7-C8 178°,0.015

O=CC(=O)C(F)(F)F

conformer,shape,relative energy (eV)
1,O1-C2-C3-O4 179°; C2-C3-C5-F6 -59°,0.000
2,O1-C2-C3-O4 -1°; C2-C3-C5-F6 -179°,0.107